# Reaction enthalpies from bond strengths, calculated (isolated molecules, 298.15 K, bond dissociation enthalpies in kcal/mol, ±0.5 kcal/mol)

N#CCC(=O)CC(=O)O + S -> O=C(O)CC(=O)CS + C#N
Broken: C-C in N#CCC(=O)CC(=O)O 113.1, S-H in S 90.9
Formed: C-S in O=C(O)CC(=O)CS 68.8, C-H in C#N 126.3
ΔH = 204.0 - 195.1 = 8.9 kcal/mol